Conformers of COCC(=O)NCOC(C)=O (computed, gas phase, atoms numbered as in the SMILES, hydrogens last, ±0.4 kJ/mol):

conformer	shape	energy above the lowest (kJ/mol)
1	C1-O2-C3-C4 -180°; O2-C3-C4-O5 -177°; C3-C4-N6-C7 -178°; C4-N6-C7-O8 95°; N6-C7-O8-C9 71°	0.00
2	C1-O2-C3-C4 81°; O2-C3-C4-O5 -163°; C3-C4-N6-C7 -176°; C4-N6-C7-O8 91°; N6-C7-O8-C9 68°	1.14
3	C1-O2-C3-C4 179°; O2-C3-C4-O5 178°; C3-C4-N6-C7 177°; C4-N6-C7-O8 -88°; N6-C7-O8-C9 179°	9.45
4	C1-O2-C3-C4 83°; O2-C3-C4-O5 -166°; C3-C4-N6-C7 172°; C4-N6-C7-O8 -86°; N6-C7-O8-C9 178°	12.09